Computed bond dissociation enthalpies (gas phase, 298.15 K, machine-learned potential, ±0.02 eV)

CC(=O)NC1C2CC21:

bond	radicals formed	bond dissociation enthalpy (eV)
C-C	[CH3] (methyl radical) + O=[C]NC1C2CC21	3.790
C-N	C[C]=O (acetyl radical) + [NH]C1C2CC12	4.031
C-N	CC([NH])=O + [CH]1C2CC12	4.190
C-H	[CH2]C(=O)NC1C2CC21 + [H] (hydrogen atom)	4.266
N-H	CC(=O)[N]C1C2CC21 + [H] (hydrogen atom)	4.489
C-H	CC(=O)N[C]1C2CC12 + [H] (hydrogen atom)	4.260
C-H	CC(=O)NC1[C]2CC21 + [H] (hydrogen atom)	4.849
C-H	CC(=O)NC1C2[CH]C21 + [H] (hydrogen atom)	4.414

CC(=O)OC=O:

bond	radicals formed	bond dissociation enthalpy (eV)
C-C	[CH3] (methyl radical) + O=[C]OC=O	4.094
C-O	C[C]=O (acetyl radical) + [O]C=O	4.099
C-O	CC([O])=O + [CH]=O (formyl radical)	3.975
C-H	[CH2]C(=O)OC=O + [H] (hydrogen atom)	4.265
C-H	CC(=O)O[C]=O + [H] (hydrogen atom)	4.238

C(#CC1CCCN1)C1CCCCOC1:

bond	radicals formed	bond dissociation enthalpy (eV)
C-C	[C]#CC1CCCCOC1 + [CH]1CCCN1	5.010
C-C	[C]#CC1CCCN1 + [CH]1CCCCOC1	5.205
C-H	C(#CC1CCCCOC1)[C]1CCCN1 + [H] (hydrogen atom)	3.444
C-H	C(#CC1[CH]CCN1)C1CCCCOC1 + [H] (hydrogen atom)	4.298
C-H	C(#CC1C[CH]CN1)C1CCCCOC1 + [H] (hydrogen atom)	4.255
C-H	C(#CC1CC[CH]N1)C1CCCCOC1 + [H] (hydrogen atom)	3.959
N-H	C(#CC1CCC[N]1)C1CCCCOC1 + [H] (hydrogen atom)	4.075
C-H	C(#CC1CCCN1)[C]1CCCCOC1 + [H] (hydrogen atom)	3.703
C-H	C(#CC1CCCN1)C1[CH]CCCOC1 + [H] (hydrogen atom)	4.300
C-H	C(#CC1CCCN1)C1C[CH]CCOC1 + [H] (hydrogen atom)	4.203
C-H	C(#CC1CCCN1)C1CC[CH]COC1 + [H] (hydrogen atom)	4.188
C-H	C(#CC1CCCN1)C1CCC[CH]OC1 + [H] (hydrogen atom)	4.076
C-H	C(#CC1CCCN1)C1[CH]OCCCC1 + [H] (hydrogen atom)	4.138

C#CCC(O)COC(C)=O:

bond	radicals formed	bond dissociation enthalpy (eV)
C-C	[C]#C + [CH2]C(O)COC(C)=O	5.496
C-C	C#C[CH2] + CC(=O)OC[CH]O	3.151
C-O	C#CC[CH]COC(C)=O + [OH] (hydroxyl radical)	4.252
C-C	C#CC[CH]O + [CH2]OC(C)=O	3.804
C-O	C#CCC([CH2])O + CC([O])=O	3.911
C-O	C#CCC(O)C[O] + C[C]=O (acetyl radical)	4.343
C-C	C#CCC(O)CO[C]=O + [CH3] (methyl radical)	4.151
C-H	[C]#CCC(O)COC(C)=O + [H] (hydrogen atom)	5.784
C-H	C#C[CH]C(O)COC(C)=O + [H] (hydrogen atom)	3.928
C-H	C#CC[C](O)COC(C)=O + [H] (hydrogen atom)	4.000
O-H	C#CCC([O])COC(C)=O + [H] (hydrogen atom)	4.730
C-H	C#CCC(O)[CH]OC(C)=O + [H] (hydrogen atom)	4.355
C-H	C#CCC(O)COC([CH2])=O + [H] (hydrogen atom)	4.276

CN(C)CC(CCS)Cc1ccccc1:

bond	radicals formed	bond dissociation enthalpy (eV)
C-N	[CH3] (methyl radical) + C[N]CC(CCS)Cc1ccccc1	3.384
C-N	C[N]C + [CH2]C(CCS)Cc1ccccc1	3.463
C-C	[CH2]N(C)C + SCC[CH]Cc1ccccc1	3.472
C-C	CN(C)C[CH]Cc1ccccc1 + [CH2]CS	3.763
C-C	[CH2]C(Cc1ccccc1)CN(C)C + [CH2]S	3.610
C-S	[CH2]CC(Cc1ccccc1)CN(C)C + [SH] (sulfanyl radical)	3.227
C-C	CN(C)C[CH]CCS + [CH2]c1ccccc1 (benzyl radical)	3.305
C-C	[CH2]C(CCS)CN(C)C + [c]1ccccc1 (phenyl radical)	4.481
C-H	[CH2]N(C)CC(CCS)Cc1ccccc1 + [H] (hydrogen atom)	4.031
C-H	CN(C)[CH]C(CCS)Cc1ccccc1 + [H] (hydrogen atom)	3.945
C-H	CN(C)C[C](CCS)Cc1ccccc1 + [H] (hydrogen atom)	4.159
C-H	CN(C)CC([CH]CS)Cc1ccccc1 + [H] (hydrogen atom)	4.227
C-H	CN(C)CC(C[CH]S)Cc1ccccc1 + [H] (hydrogen atom)	4.096
S-H	CN(C)CC(CC[S])Cc1ccccc1 + [H] (hydrogen atom)	3.768
C-H	CN(C)CC([CH]c1ccccc1)CCS + [H] (hydrogen atom)	3.979
C-H	CN(C)CC(CCS)Cc1[c]cccc1 + [H] (hydrogen atom)	4.893
C-H	CN(C)CC(CCS)Cc1c[c]ccc1 + [H] (hydrogen atom)	4.866
C-H	CN(C)CC(CCS)Cc1cc[c]cc1 + [H] (hydrogen atom)	4.890

CC(C)C1=NOCC1:

bond	radicals formed	bond dissociation enthalpy (eV)
C-C	[CH3] (methyl radical) + C[CH]C1=NOCC1	3.225
C-C	C[CH]C (isopropyl radical) + [C]1=NOCC1	4.515
C-H	[CH2]C(C)C1=NOCC1 + [H] (hydrogen atom)	4.422
C-H	C[C](C)C1=NOCC1 + [H] (hydrogen atom)	3.595
C-H	CC(C)C1=NO[CH]C1 + [H] (hydrogen atom)	4.031
C-H	CC(C)C1=NOC[CH]1 + [H] (hydrogen atom)	3.632

C=CC(CC(=O)O)SC=CCO:

bond	radicals formed	bond dissociation enthalpy (eV)
C-C	[CH]=C (vinyl radical) + O=C(O)C[CH]SC=CCO	4.139
C-C	C=C[CH]SC=CCO + [CH2]C(=O)O	2.971
C-C	[CH2]C(C=C)SC=CCO + O=[C]O	4.008
C-O	C=CC(C[C]=O)SC=CCO + [OH] (hydroxyl radical)	4.774
C-S	C=C[CH]CC(=O)O + OCC=C[S]	2.316
C-S	C=CC([S])CC(=O)O + [CH]=CCO	3.793
C-C	[CH]=CSC(C=C)CC(=O)O + [CH2]O	4.277
C-O	[CH2]C=CSC(C=C)CC(=O)O + [OH] (hydroxyl radical)	3.357
C-H	[CH]=CC(CC(=O)O)SC=CCO + [H] (hydrogen atom)	4.813
C-H	C=[C]C(CC(=O)O)SC=CCO + [H] (hydrogen atom)	4.730
C-H	C=C[C](CC(=O)O)SC=CCO + [H] (hydrogen atom)	3.532
C-H	C=CC([CH]C(=O)O)SC=CCO + [H] (hydrogen atom)	4.145
O-H	C=CC(CC([O])=O)SC=CCO + [H] (hydrogen atom)	4.801
C-H	C=CC(CC(=O)O)S[C]=CCO + [H] (hydrogen atom)	4.421
C-H	C=CC(CC(=O)O)SC=[C]CO + [H] (hydrogen atom)	4.642
C-H	C=CC(CC(=O)O)SC=C[CH]O + [H] (hydrogen atom)	3.422
O-H	C=CC(CC(=O)O)SC=CC[O] + [H] (hydrogen atom)	4.609

COc1ccnc(C(C)(C)C)n1:

bond	radicals formed	bond dissociation enthalpy (eV)
C-O	[CH3] (methyl radical) + CC(C)(C)c1nccc([O])n1	3.455
C-O	C[O] (methoxy radical) + CC(C)(C)c1n[c]ccn1	4.575
C-C	COc1ccn[c]n1 + C[C](C)C (tert-butyl radical)	4.279
C-C	COc1ccnc([C](C)C)n1 + [CH3] (methyl radical)	3.289
C-H	[CH2]Oc1ccnc(C(C)(C)C)n1 + [H] (hydrogen atom)	4.302
C-H	COc1[c]cnc(C(C)(C)C)n1 + [H] (hydrogen atom)	5.028
C-H	COc1c[c]nc(C(C)(C)C)n1 + [H] (hydrogen atom)	4.652
C-H	[CH2]C(C)(C)c1nccc(OC)n1 + [H] (hydrogen atom)	4.451